# Acidities of CCC(=O)C(=O)CBr (computed, isolated molecules, 298.15 K, ±1.9 kJ/mol)

ion formed: atom | deprotonation enthalpy (kJ/mol)
- CCC(=O)C(=O)[CH-]Br: C | 1437